# Computed bonds broken and formed (isolated molecules, 298.15 K, bond dissociation enthalpies in kJ/mol, ±2 kJ/mol)

O=CCNC(=O)CCO + S → O=CCS + NC(=O)CCO; broken C-N in O=CCNC(=O)CCO 379.9, S-H in S 380.5; formed C-S in O=CCS 280.8, N-H in NC(=O)CCO 474.0; ΔH 760.4 - 754.8 = 5.6 kJ/mol

CC(N)C(=O)OCCN + N → CC(N)N + NCCOC=O; broken C-C in CC(N)C(=O)OCCN 358.8, N-H in N 448.6; formed C-N in CC(N)N 345.8, C-H in NCCOC=O 413.8; ΔH 807.4 - 759.6 = 47.8 kJ/mol

CSCC(=C=O)C(C)C + OO → CSCC(=C=O)C(C)(C)O + O; broken C-H in CSCC(=C=O)C(C)C 371.4, O-O in OO 209.5; formed C-O in CSCC(=C=O)C(C)(C)O 374.1, H-O in O 496.4; ΔH 580.9 - 870.5 = -289.6 kJ/mol

Sc1cncc(Br)c1 + S → Sc1cncc(S)c1 + Br; broken C-Br in Sc1cncc(Br)c1 341.0, S-H in S 380.5; formed C-S in Sc1cncc(S)c1 367.3, Br-H in Br 364.7; ΔH 721.5 - 732.0 = -10.5 kJ/mol

O=CC1=CCC1 + CCl → CC(=O)C1=CCC1 + Cl; broken C-H in O=CC1=CCC1 376.5, C-Cl in CCl 349.7; formed C-C in CC(=O)C1=CCC1 356.0, H-Cl in Cl 431.1; ΔH 726.2 - 787.1 = -60.9 kJ/mol